# Conformers (computed, gas phase, atoms numbered as in the SMILES, hydrogens last, ±0.4 kJ/mol)

## COc1ccc([C@@H]2C(=O)N[C@H]2C=O)cc1

conformer: shape | ΔE (kJ/mol)
1: C1-O2-C3-C4 0°; C5-C6-C7-C8 -33°; N10-C11-C12-O13 -150° | 0.0
2: C1-O2-C3-C4 -178°; C5-C6-C7-C8 52°; N10-C11-C12-O13 -4° | 0.3
3: C1-O2-C3-C4 -180°; C5-C6-C7-C8 -34°; N10-C11-C12-O13 -151° | 0.7
4: C1-O2-C3-C4 -1°; C5-C6-C7-C8 41°; N10-C11-C12-O13 -4° | 0.7

## COc1ccc([C@@H]2C(=O)N[C@@H]2OC(F)(F)F)cc1

1: C1-O2-C3-C4 179°; C5-C6-C7-C8 -178°; N10-C11-O12-C13 89°; C11-O12-C13-F14 -54° | 0.0
2: C1-O2-C3-C4 -2°; C5-C6-C7-C8 -155°; N10-C11-O12-C13 92°; C11-O12-C13-F14 -174° | 0.3
3: C1-O2-C3-C4 180°; C5-C6-C7-C8 -158°; N10-C11-O12-C13 154°; C11-O12-C13-F14 175° | 1.4
4: C1-O2-C3-C4 0°; C5-C6-C7-C8 -146°; N10-C11-O12-C13 158°; C11-O12-C13-F14 54° | 1.4
5: C1-O2-C3-C4 -180°; C5-C6-C7-C8 28°; N10-C11-O12-C13 131°; C11-O12-C13-F14 59° | 3.3

## COc1ccc([C@@H]2C(=O)N[C@H]2OC(F)(F)F)cc1

1: C1-O2-C3-C4 -1°; C5-C6-C7-C8 -32°; N10-C11-O12-C13 -90°; C11-O12-C13-F14 172° | 0.0
2: C1-O2-C3-C4 -1°; C5-C6-C7-C8 -173°; N10-C11-O12-C13 -88°; C11-O12-C13-F14 -66° | 0.9
3: C1-O2-C3-C4 -179°; C5-C6-C7-C8 -34°; N10-C11-O12-C13 -90°; C11-O12-C13-F14 174° | 0.9
4: C1-O2-C3-C4 180°; C5-C6-C7-C8 149°; N10-C11-O12-C13 -171°; C11-O12-C13-F14 60° | 3.5
5: C1-O2-C3-C4 0°; C5-C6-C7-C8 150°; N10-C11-O12-C13 -170°; C11-O12-C13-F14 -61° | 4.3

## COc1ccc([C@@H]2C(=O)N[C@@H]2[S@@](C)=O)cc1

1: C1-O2-C3-C4 -180°; C5-C6-C7-C8 158°; N10-C11-S12-C13 -51° | 0.0
2: C1-O2-C3-C4 180°; C5-C6-C7-C8 -22°; N10-C11-S12-C13 -50° | 0.7
3: C1-O2-C3-C4 179°; C5-C6-C7-C8 -10°; N10-C11-S12-C13 62° | 3.6
4: C1-O2-C3-C4 0°; C5-C6-C7-C8 -11°; N10-C11-S12-C13 62° | 3.7
5: C1-O2-C3-C4 179°; C5-C6-C7-C8 -154°; N10-C11-S12-C13 -168° | 9.4